Calculated enthalpies of homolysis (isolated molecules, 298.15 K, some bonds left out, ±0.5 kcal/mol)

CCn1ncnc1C(=O)N(CN)c1cnc2c(n1)CCNC2

bond,radicals formed,enthalpy of homolysis (kcal/mol)
C-C,[CH3] (methyl radical) + [CH2]n1ncnc1C(=O)N(CN)c1cnc2c(n1)CCNC2,86.6
C-N,[CH2]C (ethyl radical) + NCN(C(=O)C1=NC=N[N]1)c1cnc2c(n1)CCNC2,100.3
C-C,CCn1[c]ncn1 + NCN([C]=O)c1cnc2c(n1)CCNC2,104.6
C-N,CCn1ncnc1[C]=O + NC[N]c1cnc2c(n1)CCNC2,86.0
C-N,CCn1ncnc1C(=O)[N]c1cnc2c(n1)CCNC2 + [CH2]N,78.1
C-N,[CH2]N(C(=O)c1ncnn1CC)c1cnc2c(n1)CCNC2 + [NH2] (amino radical),84.7
C-N,CCn1ncnc1C(=O)[N]CN + [c]1cnc2c(n1)CCNC2,104.8
C-H,[CH2]Cn1ncnc1C(=O)N(CN)c1cnc2c(n1)CCNC2 + [H] (hydrogen atom),103.5
C-H,C[CH]n1ncnc1C(=O)N(CN)c1cnc2c(n1)CCNC2 + [H] (hydrogen atom),94.1
C-H,CCn1n[c]nc1C(=O)N(CN)c1cnc2c(n1)CCNC2 + [H] (hydrogen atom),118.9
C-H,CCn1ncnc1C(=O)N([CH]N)c1cnc2c(n1)CCNC2 + [H] (hydrogen atom),96.3
N-H,CCn1ncnc1C(=O)N(C[NH])c1cnc2c(n1)CCNC2 + [H] (hydrogen atom),104.2
C-H,CCn1ncnc1C(=O)N(CN)c1[c]nc2c(n1)CCNC2 + [H] (hydrogen atom),107.4
C-H,CCn1ncnc1C(=O)N(CN)c1cnc2c(n1)[CH]CNC2 + [H] (hydrogen atom),88.1
C-H,CCn1ncnc1C(=O)N(CN)c1cnc2c(n1)C[CH]NC2 + [H] (hydrogen atom),92.7
N-H,CCn1ncnc1C(=O)N(CN)c1cnc2c(n1)CC[N]C2 + [H] (hydrogen atom),95.2
C-H,CCn1ncnc1C(=O)N(CN)c1cnc2c(n1)CCN[CH]2 + [H] (hydrogen atom),77.3

CCn1ncnc1F

bond,radicals formed,enthalpy of homolysis (kcal/mol)
C-C,[CH3] (methyl radical) + [CH2]n1ncnc1F,86.3
C-N,[CH2]C (ethyl radical) + FC1=NC=N[N]1,92.1
C-F,CCn1[c]ncn1 + [F] (fluorine atom),130.0
C-H,[CH2]Cn1ncnc1F + [H] (hydrogen atom),103.4
C-H,C[CH]n1ncnc1F + [H] (hydrogen atom),95.7
C-H,CCn1n[c]nc1F + [H] (hydrogen atom),118.7

CCn1ncnc1Oc1cn(C(N)=O)cc1C

bond,radicals formed,enthalpy of homolysis (kcal/mol)
C-C,[CH3] (methyl radical) + [CH2]n1ncnc1Oc1cn(C(N)=O)cc1C,85.7
C-N,[CH2]C (ethyl radical) + Cc1cn(C(N)=O)cc1OC1=NC=N[N]1,87.8
C-O,CCn1[c]ncn1 + Cc1cn(C(N)=O)cc1[O],82.6
C-O,CCn1ncnc1[O] + Cc1[c]cn(C(N)=O)c1,80.7
C-N,CCn1ncnc1OC1=C[N]C=C1C + N[C]=O,83.2
C-N,CCn1ncnc1Oc1cn([C]=O)cc1C + [NH2] (amino radical),100.5
C-C,CCn1ncnc1Oc1[c]cn(C(N)=O)c1 + [CH3] (methyl radical),112.1
C-H,[CH2]Cn1ncnc1Oc1cn(C(N)=O)cc1C + [H] (hydrogen atom),103.2
C-H,C[CH]n1ncnc1Oc1cn(C(N)=O)cc1C + [H] (hydrogen atom),95.6
C-H,CCn1n[c]nc1Oc1cn(C(N)=O)cc1C + [H] (hydrogen atom),118.3
N-H,CCn1ncnc1Oc1cn(C([NH])=O)cc1C + [H] (hydrogen atom),110.6
C-H,CCn1ncnc1Oc1cn(C(N)=O)[c]c1C + [H] (hydrogen atom),120.4
C-H,[CH2]c1cn(C(N)=O)cc1Oc1ncnn1CC + [H] (hydrogen atom),90.2

CCn1ncnn1

bond,radicals formed,enthalpy of homolysis (kcal/mol)
C-C,[CH3] (methyl radical) + [CH2]n1ncnn1,86.4
C-N,[CH2]C (ethyl radical) + C1=N[N]N=N1,103.0
C-H,[CH2]Cn1ncnn1 + [H] (hydrogen atom),103.4
C-H,C[CH]n1ncnn1 + [H] (hydrogen atom),93.6
C-H,CCn1n[c]nn1 + [H] (hydrogen atom),121.1

CCn1nnc(B(O)O)c1B(O)O

bond,radicals formed,enthalpy of homolysis (kcal/mol)
C-C,[CH3] (methyl radical) + [CH2]n1nnc(B(O)O)c1B(O)O,85.4
C-N,[CH2]C (ethyl radical) + OB(O)C1=C(B(O)O)N=N[N]1,103.7
C-B,CCn1nn[c]c1B(O)O + O[B]O,124.8
B-O,CCn1nnc([B]O)c1B(O)O + [OH] (hydroxyl radical),146.2
C-B,CCn1[c]c(B(O)O)nn1 + O[B]O,129.1
B-O,CCn1nnc(B(O)O)c1[B]O + [OH] (hydroxyl radical),147.6
C-H,[CH2]Cn1nnc(B(O)O)c1B(O)O + [H] (hydrogen atom),103.7
O-H,CCn1nnc(B([O])O)c1B(O)O + [H] (hydrogen atom),113.0
O-H,CCn1nnc(B(O)O)c1B([O])O + [H] (hydrogen atom),115.8

CCn1nnc(C(=O)F)n1

bond,radicals formed,enthalpy of homolysis (kcal/mol)
C-C,[CH3] (methyl radical) + [CH2]n1nnc(C(=O)F)n1,87.3
C-C,CCn1n[c]nn1 + O=[C]F,111.8
C-F,CCn1nnc([C]=O)n1 + [F] (fluorine atom),120.3
C-H,[CH2]Cn1nnc(C(=O)F)n1 + [H] (hydrogen atom),103.9
C-H,C[CH]n1nnc(C(=O)F)n1 + [H] (hydrogen atom),94.0

CCn1nnnc1C#N

bond,radicals formed,enthalpy of homolysis (kcal/mol)
C-C,[CH3] (methyl radical) + [CH2]n1nnnc1C#N,87.7
C-N,[CH2]C (ethyl radical) + N#CC1=NN=N[N]1,100.7
C-C,CCn1[c]nnn1 + [C]#N,135.4
C-H,[CH2]Cn1nnnc1C#N + [H] (hydrogen atom),103.5
C-H,C[CH]n1nnnc1C#N + [H] (hydrogen atom),94.3

CN(B(O)O)C1CCC1

bond,radicals formed,enthalpy of homolysis (kcal/mol)
C-N,[CH3] (methyl radical) + OB(O)[N]C1CCC1,88.9
B-N,C[N]C1CCC1 + O[B]O,116.6
B-O,CN([B]O)C1CCC1 + [OH] (hydroxyl radical),144.0
C-N,C[N]B(O)O + [CH]1CCC1,93.7
C-H,[CH2]N(B(O)O)C1CCC1 + [H] (hydrogen atom),91.8
O-H,CN(B([O])O)C1CCC1 + [H] (hydrogen atom),114.1
C-H,CN(B(O)O)[C]1CCC1 + [H] (hydrogen atom),91.2
C-H,CN(B(O)O)C1[CH]CC1 + [H] (hydrogen atom),100.4
C-H,CN(B(O)O)C1C[CH]C1 + [H] (hydrogen atom),100.6